Computed electron affinities of radicals (gas phase, 298.15 K, ±0.5 kcal/mol):

radical	anion	electron affinity (kcal/mol)
O=C[C]1CCCCC1CO	O=C[C-]1CCCCC1CO	49.9
C#Cc1cc2cccc(S([CH2])(=O)=O)c2[nH]1	C#Cc1cc2cccc(S([CH2-])(=O)=O)c2[nH]1	59.7
O=C1[CH]C([SiH3])C(=O)O1	O=C1[CH-]C([SiH3])C(=O)O1	60.4
O=C1C[C]([SiH3])C(=O)O1	O=C1C[C-]([SiH3])C(=O)O1	68.2
C#CC1=Cc2cccc(S(C)(=O)=O)c2[N]1	C#Cc1cc2cccc(S(C)(=O)=O)c2[n-]1	78.2
[C]#Cc1cc2cccc(S(C)(=O)=O)c2[nH]1	[C-]#Cc1cc2cccc(S(C)(=O)=O)c2[nH]1	80.3
CC(=O)c1ccncc1C([O])=O	CC(=O)c1ccncc1C(=O)[O-]	97.1